# Computed proton affinities (isolated molecules, 298.15 K, ±0.5 kcal/mol)

## CN=C(CCCO)C(C)(C)C

ion formed: atom | proton affinity (kcal/mol)
C[NH+]=C(CCCO)C(C)(C)C: N | 240.2

## C#CCC(O)CC(=O)CC

C#CCC(O)CC(=[OH+])CC: O | 208.2

## CC(C)(C)C1CC(O)C(=O)O1

CC(C)(C)C1CC(O)C(=[OH+])O1: O | 201.3
CC(C)(C)C1CC([OH2+])C(=O)O1: O | 184.3
CC(C)(C)C1CC(O)C(=O)[OH+]1: O | 183.1

## CC(=O)NC1CCN(NC(C)=O)C1

CC(=O)NC1CC[NH+](NC(C)=O)C1: N | 234.2
CC(=O)NC1CCN(NC(C)=[OH+])C1: O | 232.0
CC(=O)NN1CCC(NC(C)=[OH+])C1: O | 230.0

## O=Cc1ncccc1C(=O)O

O=Cc1[nH+]cccc1C(=O)O: N | 217.2
O=C(O)c1cccnc1C=[OH+]: O | 208.1
O=Cc1ncccc1C(O)=[OH+]: O | 200.2

## COc1ccc2ccc(C=O)cc2n1

COc1ccc2ccc(C=O)cc2[nH+]1: N | 222.0
COc1ccc2ccc(C=[OH+])cc2n1: O | 204.6
C[OH+]c1ccc2ccc(C=O)cc2n1: O | 183.1

## C=CC1CNC(=O)C1

C=CC1CNC(=[OH+])C1: O | 213.5